Electron affinities of radicals, computed (gas phase, 298.15 K, ±0.02 eV)

radical,anion,electron affinity (eV)
N#C[CH]NC(=O)OCCO,N#C[CH-]NC(=O)OCCO,1.789
N#CC[N]C(=O)OCCO,N#CC[N-]C(=O)OCCO,3.760
N#CCNC(=O)OCC[O],N#CCNC(=O)OCC[O-],2.295
N#C[CH]NC(=O)OCO,N#C[CH-]NC(=O)OCO,1.689
N#CC[N]C(=O)OCO,N#CC[N-]C(=O)OCO,3.682
N#C[CH]NC(=O)OCS,N#C[CH-]NC(=O)OCS,1.757
N#CC[N]C(=O)OCS,N#CC[N-]C(=O)OCS,3.683
N#CCNC(=O)OC[S],N#CCNC(=O)OC[S-],3.001
N#C[CH]NC(=O)OC[N+](=O)[O-],N#C[CH-]NC(=O)OC[N+](=O)[O-],1.926
N#CC[N]C(=O)OC[N+](=O)[O-],N#CC[N-]C(=O)OC[N+](=O)[O-],3.994
N#C[CH]NC(=O)OCc1ccccc1,N#C[CH-]NC(=O)OCc1ccccc1,1.683
N#CC[N]C(=O)OCc1ccccc1,N#CC[N-]C(=O)OCc1ccccc1,3.468
N#C[CH]OC(=O)NCC(N)=O,N#C[CH-]OC(=O)NCC(N)=O,1.853
N#CCOC(=O)[N]CC(N)=O,N#CCOC(=O)[N-]CC(N)=O,3.706
N#CCOC(=O)N[CH]C(N)=O,N#CCOC(=O)N[CH-]C(N)=O,1.824
N#CCOC(=O)NCC([NH])=O,N#CCOC(=O)NCC([NH-])=O,3.647